Geometry and vibrations of CN(C)CCCN(C)C, C7H18N2, calculated (gas phase, Å, at the energy minimum):

Harmonic vibrations (cm^-1): 31, 37, 55, 156, 185, 250, 253, 260, 274, 342, 347, 404, 408, 427, 433, 461, 567, 747, 828, 890, 912, 985, 1041, 1068, 1068, 1076, 1091, 1110, 1121, 1127, 1170, 1174, 1196, 1244, 1293, 1304, 1312, 1320, 1344, 1380, 1416, 1423, 1440, 1441, 1465, 1468, 1483, 1493, 1495, 1496, 1500, 1507, 1507, 1508, 1513, 1517, 1518, 2920, 2921, 2928, 2928, 2935, 2936, 3048, 3073, 3073, 3074, 3081, 3083, 3089, 3096, 3122, 3123, 3127, 3128
Zero-point energy: 661 kJ/mol
Entropy at 298.15 K (vibrations below 60 cm^-1 counted as 60): 430.2 J/(mol K)
Rotational constants (GHz): 2.779, 0.812, 0.752

27
CN(C)CCCN(C)C C7H18N2
C -2.87 -0.18 -0.28
H 3.25 0.17 1.63
H 2.14 -0.02 3.01
H 2.32 0.59 -0.55
H 1.36 -1.73 -0.21
C 0.78 -0.93 -0.66
H 2.15 -1.21 1.71
C 2.24 -0.15 1.93
H -3.51 0.57 -0.74
H -0.77 -0.36 -2.86
H 0.66 1.20 -0.65
C 1.28 0.43 -0.20
H -2.39 0.33 -2.78
H 0.50 2.56 1.13
H -2.16 -1.42 -2.55
H 2.27 2.45 1.28
H 1.23 2.12 2.68
C -0.69 -1.14 -0.31
H -0.80 -1.04 0.77
H -2.75 0.06 0.77
H -0.99 -2.17 -0.58
N -1.57 -0.16 -0.93
N 1.20 0.60 1.25
C -1.73 -0.42 -2.35
H -3.37 -1.15 -0.36
H 0.93 -1.01 -1.74
C 1.31 2.01 1.60